# Reaction enthalpies from bond strengths, calculated (isolated molecules, 298.15 K, bond dissociation enthalpies in kJ/mol, ±1.9 kJ/mol)

CC(S)CBr + chloromethane, CCl -> ethane, CC + SC(Cl)CBr; broken C-C in CC(S)CBr 342.7, C-Cl in chloromethane, CCl 349.7; formed C-C in ethane, CC 376.5, C-Cl in SC(Cl)CBr 304.1; ΔH 692.4 - 680.6 = 11.8 kJ/mol

CC(S)CC(N)=O + chlorine, ClCl -> CC(S)(Cl)CC(N)=O + hydrogen chloride, Cl; broken C-H in CC(S)CC(N)=O 389.8, Cl-Cl in chlorine, ClCl 242.0; formed C-Cl in CC(S)(Cl)CC(N)=O 320.5, H-Cl in hydrogen chloride, Cl 431.1; ΔH 631.8 - 751.6 = -119.8 kJ/mol

CC(S)CCN + hydrogen, [H][H] -> CCCCN + hydrogen sulfide, S; broken C-S in CC(S)CCN 310.7, H-H in hydrogen, [H][H] 435.4; formed C-H in CCCCN 411.5, S-H in hydrogen sulfide, S 380.5; ΔH 746.1 - 792.0 = -45.9 kJ/mol

CC(S)CN(C)C + hydrogen sulfide, S -> methanethiol, CS + CN(C)CCS; broken C-C in CC(S)CN(C)C 344.9, S-H in hydrogen sulfide, S 380.5; formed C-S in methanethiol, CS 311.1, C-H in CN(C)CCS 385.6; ΔH 725.4 - 696.7 = 28.7 kJ/mol